# Heats of reaction, calculated (gas phase, 298.15 K, ±0.8 kcal/mol)

| reaction | heat of reaction (kcal/mol) | ΔG (kcal/mol) |
| --- | --- | --- |
| CC(=O)C=C(O)C(C)(C)C + methane (C) = CC(=O)C=CO + neopentane (CC(C)(C)C) | 7.8 | 7.0 |
| CC(=O)C=C(O)C(C)(C)C + methanol (CO) = COC(C)(O)C=C(O)C(C)(C)C | 1.2 | 14.8 |
| CC(=O)C=C(O)C(C)(C)C + water (O) = CC(=O)C(O)C(O)C(C)(C)C | 8.4 | 19.6 |
| CC(=O)C=C(O)C(C)(C)C + water (O) = CC(O)(O)C=C(O)C(C)(C)C | 5.3 | 17.0 |
| COc1ccc(C(c2ccccc2)C2CO2)cc1 + chlorine (ClCl) = COc1ccc(C(c2ccc(Cl)cc2)C2CO2)cc1 + hydrogen chloride (Cl) | -29.6 | -29.0 |
| COc1ccc(C(c2ccccc2)C2CO2)cc1 + nitric acid (O[N+](=O)[O-]) = COc1ccc(C(c2ccccc2)C2CO2)cc1[N+](=O)[O-] + water (O) | -25.5 | -23.9 |
| COc1ccc(C(c2ccccc2)C2CO2)cc1 + chlorine (ClCl) = COc1ccc(C(c2ccccc2)C2OC2Cl)cc1 + hydrogen chloride (Cl) | -30.9 | -30.5 |
| COc1ccc(C(c2ccccc2)C2CO2)cc1 + chlorine (ClCl) = COc1ccc(C(Cl)(c2ccccc2)C2CO2)cc1 + hydrogen chloride (Cl) | -28.6 | -27.6 |
| O=[N+]([O-])Cc1nnc(B(O)O)[nH]1 + 3 hydrogen ([H][H]) = NCc1nnc(B(O)O)[nH]1 + 2 water (O) | -107.1 | -103.9 |
| O=[N+]([O-])Cc1nnc(B(O)O)[nH]1 + methane (C) = nitromethane (C[N+](=O)[O-]) + Cc1nnc(B(O)O)[nH]1 | 0.5 | -2.7 |
| O=[N+]([O-])Cc1nnc(B(O)O)[nH]1 + chlorine (ClCl) = O=[N+]([O-])C(Cl)c1nnc(B(O)O)[nH]1 + hydrogen chloride (Cl) | -22.5 | -21.9 |
| CCCC[N+](C)(C)[O-] + methane (C) = propane (CCC) + CC[N+](C)(C)[O-] | 2.4 | 1.1 |
| CCCC[N+](C)(C)[O-] + chlorine (ClCl) = CCCC[N+](C)([O-])CCl + hydrogen chloride (Cl) | -29.7 | -28.8 |
| CCCC[N+](C)(C)[O-] + methane (C) = butane (CCCC) + C[N+](C)(C)[O-] | 4.1 | 3.2 |
| CCCC[N+](C)(C)[O-] + chlorine (ClCl) = CCCC(Cl)[N+](C)(C)[O-] + hydrogen chloride (Cl) | -31.1 | -30.1 |
| C#Cc1ccccc1-c1ccccc1 + hydrogen ([H][H]) = C=Cc1ccccc1-c1ccccc1 | -40.6 | -31.6 |
| C#Cc1ccccc1-c1ccccc1 + chlorine (ClCl) = C#Cc1ccccc1-c1ccc(Cl)cc1 + hydrogen chloride (Cl) | -29.5 | -29.0 |
| C#Cc1ccccc1-c1ccccc1 + nitric acid (O[N+](=O)[O-]) = C#Cc1c(-c2ccccc2)cccc1[N+](=O)[O-] + water (O) | -25.1 | -23.6 |
| C#Cc1ccccc1-c1ccccc1 + methane (C) = acetylene (C#C) + Cc1ccccc1-c1ccccc1 | 8.9 | 8.2 |
| CC(=O)COC(C)=S + methane (C) = ethane (CC) + CC(=S)OCC=O | 10.9 | 10.1 |
| CC(=O)COC(C)=S + methanol (CO) = COC(C)(O)COC(C)=S | -10.1 | 3.2 |
| CC(=O)COC(C)=S + chlorine (ClCl) = CC(=S)OCC(=O)CCl + hydrogen chloride (Cl) | -24.8 | -24.1 |
| CC(=O)COC(C)=S + water (O) = CC(=S)OCC(C)(O)O | -6.8 | 5.2 |
| FC(F)(F)c1nc(Cc2ccccc2)co1 + nitric acid (O[N+](=O)[O-]) = O=[N+]([O-])c1oc(C(F)(F)F)nc1Cc1ccccc1 + water (O) | -21.0 | -19.2 |
| FC(F)(F)c1nc(Cc2ccccc2)co1 + chlorine (ClCl) = FC(F)(F)c1nc(C(Cl)c2ccccc2)co1 + hydrogen chloride (Cl) | -26.5 | -25.8 |
| FC(F)(F)c1nc(Cc2ccccc2)co1 + methane (C) = Cc1nc(Cc2ccccc2)co1 + fluoroform (FC(F)F) | -4.2 | -6.5 |
| FC(F)(F)c1nc(Cc2ccccc2)co1 + chlorine (ClCl) = FC(F)(F)c1nc(Cc2cccc(Cl)c2)co1 + hydrogen chloride (Cl) | -28.5 | -27.6 |
| CC(C)c1ccc2c([N+](=O)[O-])c[nH]c2c1 + methane (C) = ethane (CC) + CCc1ccc2c([N+](=O)[O-])c[nH]c2c1 | 3.9 | 2.6 |
| CC(C)c1ccc2c([N+](=O)[O-])c[nH]c2c1 + chlorine (ClCl) = CC(C)c1ccc2c([N+](=O)[O-])c(Cl)[nH]c2c1 + hydrogen chloride (Cl) | -24.1 | -23.6 |
| CC(C)c1ccc2c([N+](=O)[O-])c[nH]c2c1 + 3 hydrogen ([H][H]) = CC(C)c1ccc2c(N)c[nH]c2c1 + 2 water (O) | -103.7 | -101.3 |
| CC(C)c1ccc2c([N+](=O)[O-])c[nH]c2c1 + methane (C) = propane (CCC) + Cc1ccc2c([N+](=O)[O-])c[nH]c2c1 | 3.8 | 1.4 |